Molecules in contact, computed (isolated molecules, best geometry found, against the relaxed molecules far apart, machine-learned potential, ±0.4 kJ/mol)

pair: energy gained on contact (kJ/mol) | closest contact
chloride ([Cl-]) with acetylene (C#C): 45.3 | Cl···H 2.25 Å
C=C(C)/C=C/Cl with methane (C): 5.8 | H···H 2.70 Å
acetate (CC(=O)[O-]) with acetone (CC(C)=O): 68.0 | O···H 2.38 Å
2-hydroxypyridine (Oc1ccccn1) with neopentane (CC(C)(C)C): 12.6 | N···H 2.72 Å
thiophene (c1ccsc1) with uracil (O=c1cc[nH]c(=O)[nH]1): 27.3 | C···H 2.37 Å
N/C=C/C=C/S with uracil (O=c1cc[nH]c(=O)[nH]1): 37.2 | H···O 2.41 Å

5
[Cl-] and C#C, energy gained on contact 45.3 kJ/mol
Cl -2.374 1.015 -1.809
C 0.144 -0.062 0.110
C 1.054 -0.451 0.804
H -0.676 0.289 -0.517
H 1.852 -0.792 1.413

18
C=C(C)/C=C/Cl and C, energy gained on contact 5.8 kJ/mol
C 1.978 0.788 -0.678
C 1.212 -0.048 0.038
C 0.905 0.203 1.483
C 0.650 -1.232 -0.605
C -0.128 -2.115 0.025
Cl -0.784 -3.495 -0.772
H 2.407 1.675 -0.233
H 2.189 0.597 -1.721
H 1.392 1.113 1.826
H 1.245 -0.625 2.106
H -0.170 0.309 1.638
H 0.880 -1.387 -1.652
H -0.411 -2.042 1.062
C -2.273 1.252 -0.502
H -2.746 1.516 -1.443
H -2.374 0.184 -0.335
H -1.218 1.511 -0.543
H -2.752 1.796 0.307

17
CC(=O)[O-] and CC(C)=O, energy gained on contact 68.0 kJ/mol
C -1.521 0.945 2.655
C -0.704 0.400 1.469
O -1.143 -0.642 0.921
O 0.333 1.042 1.176
H -1.048 0.616 3.582
H -1.514 2.035 2.651
H -2.542 0.568 2.635
C 1.556 -1.260 -0.802
C 1.063 -0.667 -2.088
C -0.038 0.343 -1.958
O 1.525 -0.989 -3.172
H 2.293 -2.033 -1.004
H 1.966 -0.462 -0.181
H 0.706 -1.624 -0.222
H -0.901 -0.140 -1.497
H -0.280 0.763 -2.931
H 0.251 1.105 -1.232